# Enthalpies of isomers of C16H25NO4S (calculated, gas phase, 298.15 K, ±0.3 kcal/mol)

isomer: enthalpy above the lowest of these (kcal/mol)
NS(=O)(=O)[C@@H]1CCCC[C@@H]1C(=O)C#C[C@@H](O)C1CCCCC1: 6.0
NS(=O)(=O)[C@@H]1CCCC[C@@H]1C(=O)C#C[C@H](O)C1CCCCC1: 2.8
NS(=O)(=O)[C@@H]1CCCC[C@H]1C(=O)C#C[C@@H](O)C1CCCCC1: 0.0
NS(=O)(=O)[C@@H]1CCCC[C@H]1C(=O)C#C[C@H](O)C1CCCCC1: 0.3